Computed tautomeric equilibria (gas phase, 298.15 K, from a machine-learned potential, ±0.5 kcal/mol)

tautomer A	tautomer B	ΔH (A to B) (kcal/mol)	ΔG (A to B) (kcal/mol)
CN1CC(C2CC2)C=C1O	CN1CC(C2CC2)CC1=O	-28.0	-28.4